Heats of reaction (calculated, gas phase, 298.15 K, ±0.5 to 1 kcal/mol)

{"reaction": "COc1ccc(C=C(NC(C)=O)C2CC2)cc1 + O ⇌ COc1ccc(C(O)C(NC(C)=O)C2CC2)cc1", "type": "addition of water to the C=C bond", "delta_h_kcal_per_mol": -8.8}
{"reaction": "COc1ccc(C=C(NC(C)=O)C2CC2)cc1 + C=CC=C ⇌ COc1ccc(C2CC=CCC2(NC(C)=O)C2CC2)cc1", "type": "Diels-Alder reaction with 1,3-butadiene", "delta_h_kcal_per_mol": -36.4}
{"reaction": "COc1ccc(C=C(NC(C)=O)C2CC2)cc1 + Br ⇌ COc1ccc(CC(Br)(NC(C)=O)C2CC2)cc1", "type": "addition of hydrogen bromide to the C=C bond", "delta_h_kcal_per_mol": -13.2}
{"reaction": "COc1ccc(C=C(NC(C)=O)C2CC2)cc1 + O[N+](=O)[O-] ⇌ COc1ccc(C=C(NC(C)=O)C2CC2)c([N+](=O)[O-])c1 + O", "type": "nitration of the aromatic ring with nitric acid", "delta_h_kcal_per_mol": -28.0}
{"reaction": "COc1ccc(C=C(NC(C)=O)C2CC2)cc1 + C ⇌ CC + COc1ccc(C=C(NC=O)C2CC2)cc1", "type": "exchange of groups with methane", "delta_h_kcal_per_mol": 7.3}
{"reaction": "COc1ccc(C=C(NC(C)=O)C2CC2)cc1 + BrBr ⇌ COc1ccc(C(Br)C(Br)(NC(C)=O)C2CC2)cc1", "type": "addition of bromine to the C=C bond", "delta_h_kcal_per_mol": -23.3}
{"reaction": "COc1ccc(C=C(NC(C)=O)C2CC2)cc1 + ClCl ⇌ COc1ccc(C=C(NC(C)=O)C2CC2)cc1Cl + Cl", "type": "chlorination of the aromatic ring", "delta_h_kcal_per_mol": -28.2}
{"reaction": "COc1ccc(C=C(NC(C)=O)C2CC2)cc1 + Cl ⇌ COc1ccc(C(Cl)C(NC(C)=O)C2CC2)cc1", "type": "addition of hydrogen chloride to the C=C bond", "delta_h_kcal_per_mol": -13.5}
{"reaction": "CN(C)CNS(=O)(=O)CCO + ClCl ⇌ CN(C)CNS(=O)(=O)C(Cl)CO + Cl", "type": "chlorination of a saturated carbon", "delta_h_kcal_per_mol": -24.3}
{"reaction": "CN(C)CNS(=O)(=O)CCO + ClCl ⇌ CN(C)C(Cl)NS(=O)(=O)CCO + Cl", "type": "chlorination of a saturated carbon", "delta_h_kcal_per_mol": -31.6}
{"reaction": "CN(C)CNS(=O)(=O)CCO ⇌ C=CS(=O)(=O)NCN(C)C + O", "type": "loss of water", "delta_h_kcal_per_mol": 16.3}
{"reaction": "CN(C)CNS(=O)(=O)CCO + C ⇌ CCO + CN(C)CNS(C)(=O)=O", "type": "exchange of groups with methane", "delta_h_kcal_per_mol": 6.7}
{"reaction": "CN(C)CNS(=O)(=O)CCO ⇌ CN(C)CNS(=O)(=O)CC=O + [H][H]", "type": "loss of hydrogen from the alcohol", "delta_h_kcal_per_mol": 24.2}
{"reaction": "CN(C)CNS(=O)(=O)CCO + C ⇌ CCS(=O)(=O)NCN(C)C + CO", "type": "exchange of groups with methane", "delta_h_kcal_per_mol": 8.2}
{"reaction": "c1ccc(Cc2cc(C3CC3)on2)cc1 + ClCl ⇌ Clc1cccc(Cc2cc(C3CC3)on2)c1 + Cl", "type": "chlorination of the aromatic ring", "delta_h_kcal_per_mol": -29.6}
{"reaction": "c1ccc(Cc2cc(C3CC3)on2)cc1 + O[N+](=O)[O-] ⇌ O=[N+]([O-])c1c(Cc2ccccc2)noc1C1CC1 + O", "type": "nitration of the aromatic ring with nitric acid", "delta_h_kcal_per_mol": -27.3}
{"reaction": "c1ccc(Cc2cc(C3CC3)on2)cc1 + O[N+](=O)[O-] ⇌ O=[N+]([O-])c1ccccc1Cc1cc(C2CC2)on1 + O", "type": "nitration of the aromatic ring with nitric acid", "delta_h_kcal_per_mol": -27.9}
{"reaction": "c1ccc(Cc2cc(C3CC3)on2)cc1 + C ⇌ Cc1cc(C2CC2)on1 + Cc1ccccc1", "type": "exchange of groups with methane", "delta_h_kcal_per_mol": 3.3}
{"reaction": "c1ccc(Cc2cc(C3CC3)on2)cc1 + ClCl ⇌ ClC(c1ccccc1)c1cc(C2CC2)on1 + Cl", "type": "chlorination of a saturated carbon", "delta_h_kcal_per_mol": -26.7}
{"reaction": "c1ccc(Cc2cc(C3CC3)on2)cc1 + ClCl ⇌ Clc1ccc(Cc2cc(C3CC3)on2)cc1 + Cl", "type": "chlorination of the aromatic ring", "delta_h_kcal_per_mol": -29.3}
{"reaction": "c1ccc(Cc2cc(C3CC3)on2)cc1 + ClCl ⇌ ClC1(c2cc(Cc3ccccc3)no2)CC1 + Cl", "type": "chlorination of a saturated carbon", "delta_h_kcal_per_mol": -27.1}
{"reaction": "c1ccc(Cc2cc(C3CC3)on2)cc1 + [H][H] ⇌ CCCc1cc(Cc2ccccc2)no1", "type": "opening of the three-membered ring with hydrogen", "delta_h_kcal_per_mol": -35.8}
{"reaction": "C1COC(C2CC2)=N1 + ClCl ⇌ ClC1(C2=NCCO2)CC1 + Cl", "type": "chlorination of a saturated carbon", "delta_h_kcal_per_mol": -25.6}
{"reaction": "C1COC(C2CC2)=N1 + [H][H] ⇌ C1COC(C2CC2)N1", "type": "hydrogenation of the C=N bond", "delta_h_kcal_per_mol": -9.6}
{"reaction": "C1COC(C2CC2)=N1 + [H][H] ⇌ CC(C)C1=NCCO1", "type": "opening of the three-membered ring with hydrogen", "delta_h_kcal_per_mol": -36.9}
{"reaction": "C1COC(C2CC2)=N1 + [H][H] ⇌ CCCC1=NCCO1", "type": "opening of the three-membered ring with hydrogen", "delta_h_kcal_per_mol": -35.4}
{"reaction": "C1COC(C2CC2)=N1 + ClCl ⇌ ClC1COC(C2CC2)=N1 + Cl", "type": "chlorination of a saturated carbon", "delta_h_kcal_per_mol": -31.9}